**Conformers, computed (gas phase, atoms numbered as in the SMILES, hydrogens last, ±0.4 kJ/mol)**

O=S(=O)(N[C@H]1CCCO1)c1ccc2nnncc2c1:

conformer,shape,relative energy (kJ/mol)
1,O1-S2-N4-C5 180°; S2-N4-C5-C6 164°; O1-S2-C10-C11 -33°,0.0
2,O1-S2-N4-C5 -174°; S2-N4-C5-C6 166°; O1-S2-C10-C11 163°,0.5
3,O1-S2-N4-C5 -24°; S2-N4-C5-C6 179°; O1-S2-C10-C11 -166°,2.2
4,O1-S2-N4-C5 179°; S2-N4-C5-C6 91°; O1-S2-C10-C11 -35°,4.6
5,O1-S2-N4-C5 15°; S2-N4-C5-C6 76°; O1-S2-C10-C11 -178°,6.5

O=S(=O)(N[C@H]1CCCOC1)[C@]12C[C@H]3CNCC[C@@H]3C[C@H]1CCO2:

conformer,shape,relative energy (kJ/mol)
1,O1-S2-N4-C5 149°; S2-N4-C5-C6 156°; O1-S2-C11-C12 54°,0.0
2,O1-S2-N4-C5 21°; S2-N4-C5-C6 141°; O1-S2-C11-C12 -179°,4.9
3,O1-S2-N4-C5 103°; S2-N4-C5-C6 173°; O1-S2-C11-C12 -49°,6.3
4,O1-S2-N4-C5 -56°; S2-N4-C5-C6 62°; O1-S2-C11-C12 37°,7.4
5,O1-S2-N4-C5 -16°; S2-N4-C5-C6 78°; O1-S2-C11-C12 -56°,15.6

O=S(=O)(N[C@H]1CCCOC1)[C@]12C[C@H]3CNCC[C@@H]3C[C@@H]1CCO2:

conformer,shape,relative energy (kJ/mol)
1,O1-S2-N4-C5 151°; S2-N4-C5-C6 152°; O1-S2-C11-C12 50°; N4 on C5 equatorial; S2 on C11 axial; O23 on C11 equatorial; C14 on C13 equatorial; C17 on C18 equatorial; C21 on C20 equatorial; C12 on C13 equatorial; C19 on C18 equatorial,0.0
2,O1-S2-N4-C5 38°; S2-N4-C5-C6 -78°; O1-S2-C11-C12 48°; N4 on C5 equatorial; S2 on C11 axial; O23 on C11 equatorial; C14 on C13 equatorial; C17 on C18 equatorial; C21 on C20 equatorial; C12 on C13 equatorial; C19 on C18 equatorial,12.9
3,O1-S2-N4-C5 148°; S2-N4-C5-C6 158°; O1-S2-C11-C12 52°,20.0
4,O1-S2-N4-C5 20°; S2-N4-C5-C6 131°; O1-S2-C11-C12 -179°,20.3

O=S(=O)(N[C@H]1CCCOC1)c1ccc(Cl)s1:

conformer,shape,relative energy (kJ/mol)
1,O1-S2-N4-C5 164°; S2-N4-C5-C6 152°; O1-S2-C11-C12 -136°; N4 on C5 equatorial,0.0
2,O1-S2-N4-C5 165°; S2-N4-C5-C6 154°; O1-S2-C11-C12 -124°; N4 on C5 equatorial,0.1
3,O1-S2-N4-C5 -22°; S2-N4-C5-C6 89°; O1-S2-C11-C12 -154°; N4 on C5 equatorial,2.2
4,O1-S2-N4-C5 141°; S2-N4-C5-C6 70°; O1-S2-C11-C12 23°; N4 on C5 equatorial,7.4
5,O1-S2-N4-C5 168°; S2-N4-C5-C6 157°; O1-S2-C11-C12 -123°,19.4

O=S(=O)(N[C@H]1CCCSC1)c1ccccc1:

conformer,shape,relative energy (kJ/mol)
1,O1-S2-N4-C5 162°; S2-N4-C5-C6 146°; O1-S2-C11-C12 40°; N4 on C5 axial,0.0
2,O1-S2-N4-C5 53°; S2-N4-C5-C6 108°; O1-S2-C11-C12 163°; N4 on C5 equatorial,1.8
3,O1-S2-N4-C5 163°; S2-N4-C5-C6 154°; O1-S2-C11-C12 -143°; N4 on C5 equatorial,3.7
4,O1-S2-N4-C5 -29°; S2-N4-C5-C6 89°; O1-S2-C11-C12 10°; N4 on C5 equatorial,4.5
5,O1-S2-N4-C5 -29°; S2-N4-C5-C6 112°; O1-S2-C11-C12 -159°; N4 on C5 equatorial,6.0

O=S(=O)(N[C@H]1CCCc2ccccc21)C1CCCC1:

conformer,shape,relative energy (kJ/mol)
1,O1-S2-N4-C5 -22°; S2-N4-C5-C6 87°; O1-S2-C15-C16 -178°,0.0
2,O1-S2-N4-C5 25°; S2-N4-C5-C6 120°; O1-S2-C15-C16 178°,0.5
3,O1-S2-N4-C5 5°; S2-N4-C5-C6 133°; O1-S2-C15-C16 -60°,1.2
4,O1-S2-N4-C5 -142°; S2-N4-C5-C6 81°; O1-S2-C15-C16 -176°,1.7
5,O1-S2-N4-C5 -155°; S2-N4-C5-C6 82°; O1-S2-C15-C16 71°,1.7